Bond dissociation enthalpies (computed, isolated molecules, 298.15 K, machine-learned potential, ±2 kJ/mol)

**C=CCC(O)CCl**

| bond | radicals formed | bond dissociation enthalpy (kJ/mol) |
| --- | --- | --- |
| C-H | [CH]=CCC(O)CCl + [H] (hydrogen atom) | 465 |
| C-H | C=[C]CC(O)CCl + [H] (hydrogen atom) | 452 |
| O-H | C=CCC([O])CCl + [H] (hydrogen atom) | 451 |
| C-C | [CH]=C (vinyl radical) + [CH2]C(O)CCl | 424 |
| C-H | C=CCC(O)[CH]Cl + [H] (hydrogen atom) | 415 |
| C-O | C=CC[CH]CCl + [OH] (hydroxyl radical) | 400 |
| C-H | C=CC[C](O)CCl + [H] (hydrogen atom) | 385 |
| C-H | C=C[CH]C(O)CCl + [H] (hydrogen atom) | 362 |
| C-Cl | [CH2]C(O)CC=C + [Cl] (chlorine atom) | 359 |
| C-C | C=CC[CH]O + [CH2]Cl | 359 |
| C-C | [CH2]C=C (allyl radical) + O[CH]CCl | 300 |

**CC(=S)OCc1ccco1**

| bond | radicals formed | bond dissociation enthalpy (kJ/mol) |
| --- | --- | --- |
| C-H | CC(=S)OCc1[c]cco1 + [H] (hydrogen atom) | 502 |
| C-H | CC(=S)OCc1c[c]co1 + [H] (hydrogen atom) | 502 |
| C-H | CC(=S)OCc1cc[c]o1 + [H] (hydrogen atom) | 501 |
| C-C | [CH2]OC(C)=S + [c]1ccco1 | 460 |
| C-O | C[C]=S + [O]Cc1ccco1 | 401 |
| C-H | [CH2]C(=S)OCc1ccco1 + [H] (hydrogen atom) | 383 |
| C-C | [CH3] (methyl radical) + S=[C]OCc1ccco1 | 375 |
| C-H | CC(=S)O[CH]c1ccco1 + [H] (hydrogen atom) | 359 |
| C-O | CC([O])=S + [CH2]c1ccco1 | 198 |

**COC(=O)C(C)CCSC**

| bond | radicals formed | bond dissociation enthalpy (kJ/mol) |
| --- | --- | --- |
| C-H | [CH2]C(CCSC)C(=O)OC + [H] (hydrogen atom) | 428 |
| C-O | C[O] (methoxy radical) + CSCCC(C)[C]=O | 424 |
| C-H | [CH2]OC(=O)C(C)CCSC + [H] (hydrogen atom) | 419 |
| C-H | COC(=O)C(C)[CH]CSC + [H] (hydrogen atom) | 412 |
| C-H | [CH2]SCCC(C)C(=O)OC + [H] (hydrogen atom) | 393 |
| C-C | CO[C]=O + C[CH]CCSC | 392 |
| C-H | COC(=O)C(C)C[CH]SC + [H] (hydrogen atom) | 388 |
| C-H | COC(=O)[C](C)CCSC + [H] (hydrogen atom) | 383 |
| C-O | [CH3] (methyl radical) + CSCCC(C)C([O])=O | 370 |
| C-C | [CH2]C(C)C(=O)OC + [CH2]SC | 350 |
| C-C | COC(=O)[CH]CCSC + [CH3] (methyl radical) | 349 |
| C-C | C[CH]C(=O)OC + [CH2]CSC | 345 |
| C-S | [CH2]CC(C)C(=O)OC + C[S] | 311 |
| C-S | COC(=O)C(C)CC[S] + [CH3] (methyl radical) | 309 |

**C#Cc1cccc(NCNC(C)=O)c1**

| bond | radicals formed | bond dissociation enthalpy (kJ/mol) |
| --- | --- | --- |
| C-C | [C]#C + CC(=O)NCNc1c[c]ccc1 | 583 |
| C-H | [C]#Cc1cccc(NCNC(C)=O)c1 + [H] (hydrogen atom) | 547 |
| C-H | C#Cc1[c]ccc(NCNC(C)=O)c1 + [H] (hydrogen atom) | 481 |
| C-H | C#Cc1[c]c(NCNC(C)=O)ccc1 + [H] (hydrogen atom) | 480 |
| C-H | C#Cc1c[c]cc(NCNC(C)=O)c1 + [H] (hydrogen atom) | 471 |
| C-H | C#Cc1cc[c]c(NCNC(C)=O)c1 + [H] (hydrogen atom) | 468 |
| N-H | C#Cc1cccc(NC[N]C(C)=O)c1 + [H] (hydrogen atom) | 452 |
| C-N | C#Cc1c[c]ccc1 + CC(=O)NC[NH] | 429 |
| C-H | C#Cc1cccc(NCNC([CH2])=O)c1 + [H] (hydrogen atom) | 412 |
| C-N | C#Cc1cccc(NC[NH])c1 + C[C]=O (acetyl radical) | 410 |
| C-H | C#Cc1cccc(N[CH]NC(C)=O)c1 + [H] (hydrogen atom) | 391 |
| N-H | C#Cc1cccc([N]CNC(C)=O)c1 + [H] (hydrogen atom) | 379 |
| C-N | C#Cc1cccc(N[CH2])c1 + CC([NH])=O | 378 |
| C-C | C#Cc1cccc(NCN[C]=O)c1 + [CH3] (methyl radical) | 374 |
| C-N | C#Cc1cccc([NH])c1 + [CH2]NC(C)=O | 297 |

**C=CCC(=O)NCO**

| bond | radicals formed | bond dissociation enthalpy (kJ/mol) |
| --- | --- | --- |
| C-H | [CH]=CCC(=O)NCO + [H] (hydrogen atom) | 466 |
| N-H | C=CCC(=O)[N]CO + [H] (hydrogen atom) | 458 |
| C-H | C=[C]CC(=O)NCO + [H] (hydrogen atom) | 453 |
| O-H | C=CCC(=O)NC[O] + [H] (hydrogen atom) | 451 |
| C-N | C=CCC([NH])=O + [CH2]O | 417 |
| C-N | C=CC[C]=O + [NH]CO | 412 |
| C-H | C=CCC(=O)N[CH]O + [H] (hydrogen atom) | 407 |
| C-C | [CH]=C (vinyl radical) + [CH2]C(=O)NCO | 407 |
| C-O | [CH2]NC(=O)CC=C + [OH] (hydroxyl radical) | 388 |
| C-H | C=C[CH]C(=O)NCO + [H] (hydrogen atom) | 344 |
| C-C | [CH2]C=C (allyl radical) + O=[C]NCO | 313 |

**C#Cc1cocc1O**

| bond | radicals formed | bond dissociation enthalpy (kJ/mol) |
| --- | --- | --- |
| C-C | [C]#C + Oc1[c]coc1 | 622 |
| C-H | [C]#Cc1cocc1O + [H] (hydrogen atom) | 536 |
| C-H | C#Cc1co[c]c1O + [H] (hydrogen atom) | 510 |
| C-H | C#Cc1[c]occ1O + [H] (hydrogen atom) | 503 |
| C-O | C#Cc1[c]coc1 + [OH] (hydroxyl radical) | 484 |
| O-H | C#Cc1cocc1[O] + [H] (hydrogen atom) | 349 |